# Calculated enthalpies of homolysis of Oc1ccncc1 (gas phase, 298.15 K, from a machine-learned potential, ±0.4 kcal/mol)

{"bond": "O-H", "radicals_formed": "[O]c1ccncc1 + [H] (hydrogen atom)", "enthalpy_of_homolysis_kcal_per_mol": 94.1}
{"bond": "C-H", "radicals_formed": "Oc1c[c]ncc1 + [H] (hydrogen atom)", "enthalpy_of_homolysis_kcal_per_mol": 107.3}
{"bond": "C-O", "radicals_formed": "[OH] (hydroxyl radical) + [c]1ccncc1", "enthalpy_of_homolysis_kcal_per_mol": 112.4}
{"bond": "C-H", "radicals_formed": "Oc1[c]cncc1 + [H] (hydrogen atom)", "enthalpy_of_homolysis_kcal_per_mol": 113.8}